**Reaction enthalpies from bond strengths (computed, gas phase, 298.15 K, bond dissociation enthalpies in kJ/mol, from a machine-learned potential, ±2 kJ/mol)**

CC(=O)OC1CC(O)CO1 + ClCl -> Cl + CC(=O)OC1CC(O)(Cl)CO1
Broken: H-C in CC(=O)OC1CC(O)CO1 407.1, Cl-Cl in ClCl 242.0
Formed: H-Cl in Cl 431.1, C-Cl in CC(=O)OC1CC(O)(Cl)CO1 346.8
ΔH = 649.1 - 777.9 = -128.8 kJ/mol